Reaction energies (calculated, gas phase, 298.15 K, from a machine-learned potential, ±0.03 eV)

reaction	type	reaction enthalpy (eV)	Gibbs energy of reaction (eV)
CC(Cl)P(C)C = C=CP(C)C + Cl (hydrogen chloride)	loss of hydrogen chloride	0.733	0.258
CC(=O)N1CCC(C(C)(C)C)C1 + C (methane) = CC (ethane) + CC(=O)N1CCC(C(C)C)C1	exchange of groups with methane	0.156	0.096
COc1ccc(C(C)O[N+](=O)[O-])cc1 + O (water) = COc1ccc(C(C)O)cc1 + O[N+](=O)[O-] (nitric acid)	hydrolysis of the nitrate	0.259	0.182
CC(C)CNC(=O)NCC(=O)O + O (water) = CC(C)CNC(=O)O + NCC(=O)O (glycine)	hydrolysis of the C(=O)-N bond	0.119	-0.010